**Geometry (calculated, isolated molecules, Å, at the energy minimum)**

13
C4H5ClO2S
H -0.77 2.58 -0.11
C -0.15 -2.40 -0.08
Cl 1.04 3.52 -1.25
O 0.51 1.08 -0.71
C 0.25 -1.22 -0.58
H 0.10 -3.30 -0.63
C -0.01 0.08 0.03
H 0.80 -1.21 -1.51
H 0.75 2.45 0.81
C 0.29 2.37 -0.17
O -0.61 0.29 1.07
S -1.04 -2.76 1.36
H -1.17 -1.48 1.76
SMILES: O=C(/C=C\S)OCCl